## Conformers, computed (gas phase, atoms numbered as in the SMILES, hydrogens last, ±0.1 kcal/mol)

### C1CN[C@@H]2N[C@@H]3CC[C@H]3[C@H]2SC1

conformer: shape, relative energy (kcal/mol)
- 1: differs in other angles, 0.00
- 2: differs in other angles, 1.96
- 3: differs in other angles, 3.19
- 4: differs in other angles, 6.23

### C1CN[C@@H]2N[C@H]3CC[C@@H]3[C@H]2SC1

- 1: differs in other angles, 0.00
- 2: differs in other angles, 1.05
- 3: differs in other angles, 2.22
- 4: differs in other angles, 4.32

### C1CN[C@@H]2N[C@@H]3CCO[C@@H]3[C@H]2C1

- 1: N5 on C4 equatorial; C10 on C11 equatorial, 0.00
- 2: N5 on C4 equatorial; C10 on C11 equatorial, 0.34
- 3: N5 on C4 equatorial; C10 on C11 equatorial, 2.07
- 4: N5 on C4 equatorial; C10 on C11 equatorial, 2.56
- 5: differs in other angles, 5.19

### C1CN[C@@H]2N[C@@H]3CCO[C@H]3[C@@H]2C1

- 1: N5 on C4 equatorial; C10 on C11 axial, 0.00
- 2: differs in other angles, 1.86
- 3: N5 on C4 equatorial; C10 on C11 axial, 2.36
- 4: differs in other angles, 2.56
- 5: differs in other angles, 3.22

### C1CN[C@@H]2N[C@@H]3CCO[C@H]3[C@H]2C1

- 1: N5 on C4 equatorial; C10 on C11 equatorial, 0.00
- 2: N5 on C4 equatorial; C10 on C11 equatorial, 1.79
- 3: differs in other angles, 4.59

### C1CN[C@@H]2N[C@@H]3NCCC[C@@H]3[C@@H]2NC1

- 1: N5 on C6 axial; C12 on C11 equatorial, 0.00
- 2: N5 on C6 equatorial; C12 on C11 axial; hydrogen bond N13-H···N7 2.27 Å, 0.62
- 3: N5 on C6 axial; C12 on C11 equatorial, 1.95
- 4: N5 on C6 axial; C12 on C11 equatorial, 3.90
- 5: differs in other angles, 6.81